# Enthalpies of isomers (computed, isolated molecules, 298.15 K)

## C10H9ClO2 (±0.01 eV)

isomer: relative enthalpy (eV)
O=C[C@H](/C=C/Cl)Oc1ccccc1: 0.000
O=C[C@H](/C=C\Cl)Oc1ccccc1: 0.005

## C5H7FOSi (±0.008 eV)

C=C/C=C(\[SiH3])C(=O)F: 0.000
C=C/C=C(/[SiH3])C(=O)F: 0.017

## C11H7ClFN3O6S (±0.014 eV)

O=C(O[C@H](F)C(=O)O)c1nnc(SCCl)c(O)c1C#C/C=N\O: 0.000
O=C(O[C@H](F)C(=O)O)c1nnc(SCCl)c(O)c1C#C/C=N/O: 0.095

## C7H14NP (±0.018 eV)

CCC[C@H](C#N)P(C)C: 0.000
CC(C)(C)C[P@H]CC#N: 0.214